Computed heats of reaction (isolated molecules, 298.15 K, ±3 kJ/mol)

reaction: type; heat of reaction (kJ/mol); Gibbs energy of reaction (kJ/mol)
CN(C)CC=NCC=O + CO (methanol) → COC(O)CN=CCN(C)C: addition of methanol to the carbonyl group; -57; -1
CN(C)CC=NCC=O + ClCl (chlorine) → CN(C)C(Cl)C=NCC=O + Cl (hydrogen chloride): chlorination of a saturated carbon; -139; -137
CN(C)CC=NCC=O + ClCl (chlorine) → CN(CCl)CC=NCC=O + Cl (hydrogen chloride): chlorination of a saturated carbon; -141; -139
CN(C)CC=NCC=O + [H][H] (hydrogen) → CN(C)CC=NCCO: hydrogenation of the C=O bond; -84; -45
CN(C)CC=NCC=O + NO (hydroxylamine) → CN(C)CC=NCC=NO + O (water): oxime formation; -56; -49
CN(C)CC=NCC=O + OO (hydrogen peroxide) → CN(C)CC=NCC(=O)O + O (water): oxidation of the C(=O)-H group with hydrogen peroxide; -371; -363
CN(C)CC=NCC=O + C#N (hydrogen cyanide) → CN(C)CC=NCC(O)C#N: addition of hydrogen cyanide to the carbonyl group; -64; -15
CN(C)CC=NCC=O + C (methane) → C=O (formaldehyde) + CCN=CCN(C)C: exchange of groups with methane; 36; 32
O=CC(=O)c1cccs1 + O (water) → O=CC(O)(O)c1cccs1: hydration of the carbonyl group; -22; 27
O=CC(=O)c1cccs1 + CN (methylamine) → CN=CC(=O)c1cccs1 + O (water): imine formation with methylamine; -36; -30
O=CC(=O)c1cccs1 + C (methane) → CC=O (acetaldehyde) + O=Cc1cccs1 (2-formylthiophene): exchange of groups with methane; 10; 1
O=CC(=O)c1cccs1 + O (water) → O=C(c1cccs1)C(O)O: hydration of the carbonyl group; -43; 4
O=CC(=O)c1cccs1 + NO (hydroxylamine) → O=C(C=NO)c1cccs1 + O (water): oxime formation; -66; -59
O=CC(=O)c1cccs1 + [H][H] (hydrogen) → O=CC(O)c1cccs1: hydrogenation of the C=O bond; -67; -30
O=CC(=O)c1cccs1 + C#N (hydrogen cyanide) → N#CC(O)C(=O)c1cccs1: addition of hydrogen cyanide to the carbonyl group; -71; -23
O=CC(=O)c1cccs1 + OO (hydrogen peroxide) → O=C(O)C(=O)c1cccs1 + O (water): oxidation of the C(=O)-H group with hydrogen peroxide; -370; -362
c1cc2[nH]ccc2nn1 + ClCl (chlorine) → Clc1c[nH]c2ccnnc12 + Cl (hydrogen chloride): chlorination of the aromatic ring; -104; -103
c1cc2[nH]ccc2nn1 + O[N+](=O)[O-] (nitric acid) → O=[N+]([O-])c1cnnc2cc[nH]c12 + O (water): nitration of the aromatic ring with nitric acid; -125; -118
c1cc2[nH]ccc2nn1 + ClCl (chlorine) → Clc1cnnc2cc[nH]c12 + Cl (hydrogen chloride): chlorination of the aromatic ring; -122; -120
c1cc2[nH]ccc2nn1 + O[N+](=O)[O-] (nitric acid) → O=[N+]([O-])c1cc2nnccc2[nH]1 + O (water): nitration of the aromatic ring with nitric acid; -114; -108
CC(=O)Oc1ccc2cc(C(C)C)oc2c1 + O[N+](=O)[O-] (nitric acid) → CC(=O)Oc1ccc2cc(C(C)C)oc2c1[N+](=O)[O-] + O (water): nitration of the aromatic ring with nitric acid; -98; -89
CC(=O)Oc1ccc2cc(C(C)C)oc2c1 + ClCl (chlorine) → CC(C)c1cc2ccc(OC(=O)CCl)cc2o1 + Cl (hydrogen chloride): chlorination of a saturated carbon; -94; -90
CC(=O)Oc1ccc2cc(C(C)C)oc2c1 + C (methane) → CC(=O)Oc1ccc2cc(C)oc2c1 + CCC (propane): exchange of groups with methane; 17; 8
CC(=O)Oc1ccc2cc(C(C)C)oc2c1 + ClCl (chlorine) → CC(=O)Oc1ccc2c(Cl)c(C(C)C)oc2c1 + Cl (hydrogen chloride): chlorination of the aromatic ring; -113; -111
CC(=O)Oc1ccc2cc(C(C)C)oc2c1 + ClCl (chlorine) → CC(=O)Oc1cc(Cl)c2cc(C(C)C)oc2c1 + Cl (hydrogen chloride): chlorination of the aromatic ring; -122; -120
CC(=O)Oc1ccc2cc(C(C)C)oc2c1 + O (water) → CC(=O)O (acetic acid) + CC(C)c1cc2ccc(O)cc2o1: hydrolysis of the C(=O)-O bond; -6; -12
CC(=O)Oc1ccc2cc(C(C)C)oc2c1 + ClCl (chlorine) → CC(=O)Oc1ccc2cc(C(C)(C)Cl)oc2c1 + Cl (hydrogen chloride): chlorination of a saturated carbon; -127; -123
CC(=O)Oc1ccc2cc(C(C)C)oc2c1 + O[N+](=O)[O-] (nitric acid) → CC(=O)Oc1cc2oc(C(C)C)cc2cc1[N+](=O)[O-] + O (water): nitration of the aromatic ring with nitric acid; -113; -104
CC(C)C1CCN(S)C(=O)C1 + ClCl (chlorine) → CC(CCl)C1CCN(S)C(=O)C1 + Cl (hydrogen chloride): chlorination of a saturated carbon; -120; -116
CC(C)C1CCN(S)C(=O)C1 + C (methane) → CC1CCN(S)C(=O)C1 + CCC (propane): exchange of groups with methane; 13; 5
CC(C)C1CCN(S)C(=O)C1 + C (methane) → CC (ethane) + CCC1CCN(S)C(=O)C1: exchange of groups with methane; 14; 10
CC(C)C1CCN(S)C(=O)C1 + ClCl (chlorine) → CC(C)C1CC(=O)N(S)CC1Cl + Cl (hydrogen chloride): chlorination of a saturated carbon; -125; -122
CS(=O)(=O)c1cc2ccc(CN)cc2o1 + O[N+](=O)[O-] (nitric acid) → CS(=O)(=O)c1oc2cc(CN)ccc2c1[N+](=O)[O-] + O (water): nitration of the aromatic ring with nitric acid; -87; -79
CS(=O)(=O)c1cc2ccc(CN)cc2o1 + ClCl (chlorine) → NCc1ccc2cc(S(=O)(=O)CCl)oc2c1 + Cl (hydrogen chloride): chlorination of a saturated carbon; -96; -92
CS(=O)(=O)c1cc2ccc(CN)cc2o1 + O[N+](=O)[O-] (nitric acid) → CS(=O)(=O)c1cc2ccc(CN)c([N+](=O)[O-])c2o1 + O (water): nitration of the aromatic ring with nitric acid; -99; -90
CS(=O)(=O)c1cc2ccc(CN)cc2o1 + C (methane) → CN (methylamine) + Cc1ccc2cc(S(C)(=O)=O)oc2c1: exchange of groups with methane; 17; 7
CS(=O)(=O)c1cc2ccc(CN)cc2o1 + ClCl (chlorine) → CS(=O)(=O)c1cc2c(Cl)cc(CN)cc2o1 + Cl (hydrogen chloride): chlorination of the aromatic ring; -121; -118
CS(=O)(=O)c1cc2ccc(CN)cc2o1 + ClCl (chlorine) → CS(=O)(=O)c1cc2ccc(C(N)Cl)cc2o1 + Cl (hydrogen chloride): chlorination of a saturated carbon; -141; -135
CS(=O)(=O)c1cc2ccc(CN)cc2o1 + ClCl (chlorine) → CS(=O)(=O)c1cc2ccc(CN)c(Cl)c2o1 + Cl (hydrogen chloride): chlorination of the aromatic ring; -115; -111